# Computed reaction thermochemistry (gas phase, 298.15 K, from a machine-learned potential, ±0.6 kcal/mol)

reaction: ΔH (kcal/mol); Gibbs energy of reaction (kcal/mol)
CC(Br)c1cocc1O -> C=Cc1cocc1O + Br (hydrogen bromide): 17.9; 7.0
CC(Cl)c1cocc1O -> C=Cc1cocc1O + Cl (hydrogen chloride): 15.5; 4.6
Nc1nc(Cl)no1 + Br (hydrogen bromide) -> Nc1nc(Br)no1 + Cl (hydrogen chloride): -0.6; -0.7
[N-]=[N+]=NC1CC(Cl)CO1 + Br (hydrogen bromide) -> [N-]=[N+]=NC1CC(Br)CO1 + Cl (hydrogen chloride): -1.8; -2.1
BrC1COC(n2ccnn2)C1 -> [N-]=[N+]=NC1CC(Br)CO1 + C#C (acetylene): 64.2; 51.1
CSSC(Cl)C(C)=O + Cl (hydrogen chloride) -> CSSCC(C)=O + ClCl (chlorine): 26.5; 25.7
CSSCC(C)(O)O -> CSSCC(C)=O + O (water): 6.1; -6.3
C=CC (propene) + C=COCOC(F)(F)F -> C=CC=COCOC(F)(F)F + C (methane): -7.4; -5.5
C=CC1CC=CCC1OCOC(F)(F)F -> C=CC=COCOC(F)(F)F + C=CC=C (1,3-butadiene): 35.9; 20.7